# Enthalpies of homolysis of CC(=O)CC(C)CCN, computed (gas phase, 298.15 K, ±2 kJ/mol)

bond: radicals formed, enthalpy of homolysis (kJ/mol)
C-H: [CH2]C(CCN)CC(C)=O + [H], 426
N-H: CC(=O)CC(C)CC[NH] + [H], 423
C-H: CC(=O)CC(C)[CH]CN + [H], 420
C-H: [CH2]C(=O)CC(C)CCN + [H], 403
C-H: C[C](CCN)CC(C)=O + [H], 403
C-H: CC(=O)[CH]C(C)CCN + [H], 389
C-H: CC(=O)CC(C)C[CH]N + [H], 378
C-C: C[CH]CC(C)=O + [CH2]CN, 372
C-C: CC(=O)C[CH]CCN + [CH3], 369
C-N: [CH2]CC(C)CC(C)=O + [NH2], 359
C-C: C[C]=O + [CH2]C(C)CCN, 356
C-C: [CH3] + CC(C[C]=O)CCN, 356
C-C: [CH2]C(C)=O + C[CH]CCN, 348
C-C: [CH2]C(C)CC(C)=O + [CH2]N, 346